Distorted molecules: calculated positions (Å), relaxed positions (Å), forces (eV/Å, ±0.009) and work on the way back, half of force times distance (eV); atoms in the order of the SMILES, hydrogens last

Br/C=N/Cc1ccco1:

| atom | x (Å) | y (Å) | z (Å) | x0 (Å) | y0 (Å) | z0 (Å) | Fx (eV/Å) | Fy (eV/Å) | Fz (eV/Å) | work (eV) |
| --- | --- | --- | --- | --- | --- | --- | --- | --- | --- | --- |
| Br1 | -0.847 | 0.630 | 4.248 | -0.838 | 0.595 | 4.251 | 0.067 | -0.197 | -0.191 | 0.003 |
| C2 | 0.240 | 0.375 | 2.712 | 0.250 | 0.401 | 2.719 | 1.054 | 1.819 | 0.460 | 0.031 |
| N3 | 0.126 | -0.577 | 1.931 | 0.085 | -0.557 | 1.929 | -1.041 | -0.657 | 0.224 | 0.015 |
| C4 | 0.972 | -0.591 | 0.782 | 0.972 | -0.583 | 0.763 | 0.996 | 0.261 | -1.197 | 0.012 |
| C5 | 0.217 | -0.266 | -0.482 | 0.212 | -0.267 | -0.471 | 0.338 | 0.638 | 1.548 | 0.007 |
| C6 | -0.169 | -1.004 | -1.542 | -0.175 | -0.999 | -1.545 | 0.345 | -1.267 | 0.302 | -0.005 |
| C7 | -0.926 | -0.148 | -2.366 | -0.901 | -0.106 | -2.398 | -0.299 | 0.424 | -1.151 | 0.024 |
| C8 | -0.896 | 1.058 | -1.776 | -0.899 | 1.093 | -1.771 | -0.643 | 1.990 | 0.599 | 0.037 |
| O9 | -0.235 | 1.056 | -0.577 | -0.223 | 1.018 | -0.593 | 0.362 | -2.075 | -0.844 | 0.048 |
| H10 | 0.992 | 1.213 | 2.605 | 0.987 | 1.197 | 2.632 | -0.804 | -0.839 | 0.142 | 0.011 |
| H11 | 1.810 | 0.141 | 0.870 | 1.808 | 0.117 | 0.874 | -0.348 | -0.399 | 0.027 | 0.005 |
| H12 | 1.394 | -1.598 | 0.691 | 1.372 | -1.590 | 0.672 | -0.061 | 0.263 | -0.104 | 0.003 |
| H13 | 0.050 | -2.069 | -1.700 | 0.028 | -2.043 | -1.704 | -0.148 | 0.767 | 0.174 | 0.011 |
| H14 | -1.388 | -0.351 | -3.324 | -1.361 | -0.330 | -3.344 | 0.108 | -0.059 | 0.257 | -0.002 |
| H15 | -1.309 | 2.045 | -1.994 | -1.314 | 2.054 | -2.014 | 0.072 | -0.670 | -0.246 | -0.001 |

Sum of the work: 0.200 eV. Energy above the relaxed shape: 0.204 eV

CC(C)C[C@H](CO)c1ccccc1:

| atom | x (Å) | y (Å) | z (Å) | x0 (Å) | y0 (Å) | z0 (Å) | Fx (eV/Å) | Fy (eV/Å) | Fz (eV/Å) | work (eV) |
| --- | --- | --- | --- | --- | --- | --- | --- | --- | --- | --- |
| C1 | -2.129 | 1.447 | -0.691 | -2.226 | 1.444 | -0.642 | -4.807 | 0.365 | 3.020 | 0.307 |
| C2 | -1.326 | 0.508 | -1.393 | -1.287 | 0.514 | -1.399 | 3.159 | 0.532 | -2.086 | 0.069 |
| C3 | -1.666 | 0.515 | -2.943 | -1.648 | 0.481 | -2.879 | -0.596 | -2.641 | 3.482 | 0.151 |
| C4 | 0.154 | 1.028 | -1.225 | 0.175 | 0.926 | -1.236 | 0.358 | -8.610 | 0.879 | 0.438 |
| C5 | 0.728 | 0.891 | 0.217 | 0.698 | 0.924 | 0.202 | -1.339 | 1.619 | -0.552 | 0.051 |
| C6 | 2.156 | 1.403 | 0.217 | 2.158 | 1.369 | 0.223 | 0.608 | -1.595 | 0.748 | 0.030 |
| O7 | 2.728 | 1.499 | 1.565 | 2.679 | 1.485 | 1.534 | -0.608 | -1.795 | -0.548 | 0.036 |
| C8 | 0.547 | -0.482 | 0.850 | 0.554 | -0.424 | 0.869 | 0.987 | 1.522 | -2.287 | 0.026 |
| C9 | -0.165 | -0.560 | 2.015 | -0.133 | -0.555 | 2.075 | 0.255 | 0.329 | 2.139 | 0.069 |
| C10 | -0.152 | -1.770 | 2.715 | -0.249 | -1.792 | 2.704 | -1.983 | -0.997 | -0.153 | 0.108 |
| C11 | 0.314 | -2.945 | 2.068 | 0.327 | -2.919 | 2.134 | -1.425 | 0.966 | 3.644 | 0.124 |
| C12 | 0.963 | -2.749 | 0.913 | 1.023 | -2.802 | 0.934 | 2.742 | -4.465 | -3.150 | 0.168 |
| C13 | 1.157 | -1.607 | 0.214 | 1.134 | -1.566 | 0.309 | -3.740 | 2.251 | 5.245 | 0.338 |
| H14 | -2.019 | 2.474 | -0.971 | -2.089 | 2.477 | -0.970 | 0.285 | 0.630 | -0.225 | -0.009 |
| H15 | -3.236 | 1.175 | -0.906 | -3.266 | 1.173 | -0.825 | 1.377 | 0.659 | 0.519 | 0.000 |
| H16 | -2.040 | 1.358 | 0.456 | -2.060 | 1.406 | 0.434 | -0.004 | 0.252 | -1.708 | 0.025 |
| H17 | -1.435 | -0.456 | -0.894 | -1.401 | -0.495 | -0.993 | 0.183 | -0.244 | -0.623 | 0.039 |
| H18 | -1.609 | 1.435 | -3.354 | -1.540 | 1.473 | -3.321 | 0.366 | 3.264 | -0.995 | 0.058 |
| H19 | -2.702 | 0.209 | -3.019 | -2.680 | 0.162 | -3.025 | -0.087 | -0.444 | -0.402 | 0.011 |
| H20 | -0.979 | -0.111 | -3.448 | -1.001 | -0.202 | -3.429 | 0.346 | -0.912 | -0.642 | 0.032 |
| H21 | 0.765 | 0.318 | -1.925 | 0.798 | 0.261 | -1.842 | -0.595 | 0.963 | 1.136 | 0.010 |
| H22 | 0.335 | 1.899 | -1.607 | 0.307 | 1.931 | -1.653 | 0.462 | 5.464 | -1.972 | 0.126 |
| H23 | 0.154 | 1.666 | 0.751 | 0.137 | 1.652 | 0.791 | 0.045 | -0.548 | 0.484 | 0.013 |
| H24 | 2.226 | 2.416 | -0.179 | 2.246 | 2.360 | -0.224 | 0.065 | -0.287 | -0.175 | 0.013 |
| H25 | 2.663 | 0.623 | -0.427 | 2.762 | 0.678 | -0.376 | 0.413 | 1.205 | 0.601 | 0.069 |
| H26 | 2.622 | 0.598 | 1.994 | 2.566 | 0.635 | 1.967 | 0.151 | 1.665 | -0.867 | 0.038 |
| H27 | -0.551 | 0.361 | 2.551 | -0.582 | 0.322 | 2.523 | 0.412 | -1.164 | -1.040 | 0.031 |
| H28 | -0.786 | -1.834 | 3.621 | -0.790 | -1.872 | 3.637 | 0.833 | -0.075 | -0.390 | -0.003 |
| H29 | 0.211 | -3.918 | 2.613 | 0.239 | -3.881 | 2.618 | 0.287 | 0.972 | -0.950 | 0.020 |
| H30 | 1.448 | -3.671 | 0.463 | 1.476 | -3.674 | 0.483 | -0.634 | 0.977 | 0.500 | -0.005 |
| H31 | 1.754 | -1.443 | -0.551 | 1.676 | -1.491 | -0.625 | 2.480 | 0.141 | -3.630 | 0.034 |

Sum of the work: 2.414 eV. Energy above the relaxed shape: 2.379 eV

CS(=O)(=O)[C@H]1O[C@H]1C1CC1:

| atom | x (Å) | y (Å) | z (Å) | x0 (Å) | y0 (Å) | z0 (Å) | Fx (eV/Å) | Fy (eV/Å) | Fz (eV/Å) | work (eV) |
| --- | --- | --- | --- | --- | --- | --- | --- | --- | --- | --- |
| C1 | -2.337 | 0.306 | 2.021 | -2.411 | 0.337 | 2.232 | -3.428 | -0.727 | 5.241 | 0.668 |
| S2 | -0.549 | 0.451 | 1.756 | -0.708 | 0.494 | 1.800 | -5.561 | -15.362 | 6.980 | 0.265 |
| O3 | 0.012 | 0.290 | 2.994 | 0.097 | 0.209 | 2.951 | 3.346 | -0.523 | 3.340 | 0.092 |
| O4 | -0.713 | 1.487 | 1.068 | -0.550 | 1.725 | 1.089 | 1.406 | 18.537 | -11.705 | 2.198 |
| C5 | -0.389 | -0.947 | 0.648 | -0.505 | -0.899 | 0.711 | -1.354 | 0.024 | 3.874 | 0.201 |
| O6 | -1.279 | -0.650 | -0.485 | -1.234 | -0.866 | -0.502 | 1.240 | -2.609 | 0.723 | 0.304 |
| C7 | 0.164 | -0.957 | -0.583 | 0.204 | -0.850 | -0.573 | -3.127 | 14.227 | 0.699 | 0.702 |
| C8 | 0.910 | 0.308 | -1.115 | 0.875 | 0.321 | -1.175 | 2.594 | -11.731 | -2.708 | -0.040 |
| C9 | 2.315 | 0.176 | -1.421 | 2.338 | 0.171 | -1.493 | 1.642 | -0.717 | -0.357 | 0.034 |
| C10 | 1.383 | 0.373 | -2.552 | 1.330 | 0.176 | -2.602 | -1.326 | -7.258 | -0.288 | 0.757 |
| H11 | -2.639 | -0.624 | 2.604 | -2.568 | -0.615 | 2.730 | 0.402 | 0.664 | -0.945 | -0.042 |
| H12 | -2.705 | 1.148 | 3.088 | -2.624 | 1.160 | 2.909 | 1.626 | -2.068 | -3.398 | 0.358 |
| H13 | -3.148 | 0.482 | 1.257 | -3.004 | 0.421 | 1.325 | 1.678 | -0.021 | 0.331 | 0.133 |
| H14 | -0.361 | -1.877 | 1.220 | -0.546 | -1.826 | 1.275 | -0.953 | -0.007 | -0.222 | 0.082 |
| H15 | 0.613 | -1.607 | -0.966 | 0.615 | -1.806 | -0.891 | 5.133 | -11.208 | -5.785 | 0.903 |
| H16 | 0.540 | 1.084 | -0.927 | 0.528 | 1.287 | -0.851 | -4.944 | 11.274 | 3.856 | 1.321 |
| H17 | 2.796 | 1.083 | -1.293 | 2.963 | 1.040 | -1.360 | 1.696 | 1.199 | 0.819 | 0.088 |
| H18 | 2.898 | -0.767 | -1.214 | 2.809 | -0.769 | -1.248 | -0.877 | 1.233 | -0.502 | 0.046 |
| H19 | 1.081 | -0.540 | -3.220 | 1.125 | -0.761 | -3.099 | 0.823 | 1.314 | 1.527 | -0.035 |
| H20 | 1.207 | 1.154 | -3.139 | 1.266 | 1.049 | -3.232 | -0.020 | 3.761 | -1.482 | -0.129 |

Sum of the work: 7.905 eV. Energy above the relaxed shape: 7.901 eV

C#CNC(=O)NOC(C)=O:

| atom | x (Å) | y (Å) | z (Å) | x0 (Å) | y0 (Å) | z0 (Å) | Fx (eV/Å) | Fy (eV/Å) | Fz (eV/Å) | work (eV) |
| --- | --- | --- | --- | --- | --- | --- | --- | --- | --- | --- |
| C1 | 1.345 | -3.501 | -0.165 | 1.379 | -3.477 | -0.185 | -1.414 | 1.344 | -0.964 | 0.002 |
| C2 | 0.462 | -2.819 | -0.695 | 0.505 | -2.793 | -0.653 | 4.384 | -3.055 | 2.590 | 0.109 |
| N3 | -0.451 | -2.014 | -1.119 | -0.456 | -2.001 | -1.162 | -3.085 | 1.325 | -2.089 | 0.061 |
| C4 | -0.392 | -0.624 | -1.164 | -0.458 | -0.617 | -1.100 | -1.970 | 1.940 | 0.458 | 0.086 |
| O5 | -1.315 | 0.087 | -1.573 | -1.362 | 0.047 | -1.534 | 1.667 | -1.682 | 0.244 | -0.001 |
| N6 | 0.750 | -0.075 | -0.554 | 0.726 | -0.101 | -0.564 | -0.566 | -0.480 | -1.832 | 0.022 |
| O7 | 0.597 | 1.254 | -0.229 | 0.594 | 1.252 | -0.243 | 0.487 | 0.370 | -1.056 | 0.006 |
| C8 | -0.207 | 1.490 | 0.814 | -0.210 | 1.465 | 0.853 | -0.619 | -6.896 | 2.757 | 0.141 |
| C9 | -0.452 | 2.819 | 1.023 | -0.453 | 2.927 | 1.024 | -1.219 | 7.815 | 0.279 | 0.423 |
| O10 | -0.576 | 0.554 | 1.563 | -0.627 | 0.570 | 1.530 | 0.741 | 2.265 | -2.027 | 0.033 |
| H11 | 2.169 | -4.040 | 0.264 | 2.150 | -4.087 | 0.214 | -0.439 | 0.114 | -0.272 | 0.008 |
| H12 | -1.288 | -2.445 | -1.552 | -1.280 | -2.405 | -1.570 | 0.778 | 0.889 | 0.384 | 0.017 |
| H13 | 1.028 | -0.625 | 0.207 | 1.067 | -0.617 | 0.238 | 0.669 | -0.619 | 1.520 | 0.034 |
| H14 | -1.243 | 3.287 | 0.299 | -1.257 | 3.213 | 0.347 | 1.176 | -1.253 | 1.185 | 0.067 |
| H15 | -0.755 | 3.144 | 2.075 | -0.753 | 3.124 | 2.046 | 0.326 | -1.044 | -1.476 | 0.032 |
| H16 | 0.449 | 3.471 | 0.763 | 0.433 | 3.499 | 0.760 | -0.914 | -1.036 | 0.300 | -0.008 |

Sum of the work: 1.033 eV. Energy above the relaxed shape: 1.011 eV

CS(=O)(=O)CC(=O)SCC(F)(F)F:

| atom | x (Å) | y (Å) | z (Å) | x0 (Å) | y0 (Å) | z0 (Å) | Fx (eV/Å) | Fy (eV/Å) | Fz (eV/Å) | work (eV) |
| --- | --- | --- | --- | --- | --- | --- | --- | --- | --- | --- |
| C1 | 0.715 | 1.135 | 2.799 | 0.742 | 1.211 | 2.885 | 4.205 | 0.867 | 2.526 | 0.198 |
| S2 | 0.939 | -0.516 | 2.410 | 1.037 | -0.464 | 2.429 | 8.782 | -0.849 | -0.387 | 0.405 |
| O3 | 0.996 | -1.204 | 3.674 | 0.900 | -1.286 | 3.593 | -1.260 | -0.439 | -0.565 | 0.101 |
| O4 | 2.311 | -0.571 | 1.622 | 2.224 | -0.522 | 1.632 | -5.272 | 0.167 | 1.963 | 0.243 |
| C5 | -0.323 | -1.029 | 1.318 | -0.343 | -0.878 | 1.361 | -0.863 | 3.656 | 2.226 | 0.333 |
| C6 | -0.165 | -0.260 | 0.088 | -0.250 | -0.167 | 0.032 | -2.856 | 7.766 | -0.671 | 0.501 |
| O7 | -0.445 | 1.039 | 0.009 | -0.384 | 1.026 | -0.081 | 1.516 | -4.904 | 0.983 | 0.034 |
| S8 | 0.017 | -1.154 | -1.248 | 0.098 | -1.271 | -1.302 | 0.601 | -4.415 | -2.601 | 0.353 |
| C9 | 0.055 | -0.143 | -2.667 | 0.127 | -0.088 | -2.651 | 3.029 | 3.643 | -1.350 | 0.198 |
| C10 | -1.116 | 0.045 | -3.620 | -1.175 | -0.043 | -3.412 | -1.750 | -17.005 | 20.454 | 2.927 |
| F11 | -2.136 | 0.235 | -2.701 | -2.201 | 0.300 | -2.633 | -1.279 | 1.375 | -0.583 | 0.066 |
| F12 | -1.399 | -1.269 | -3.958 | -1.466 | -1.223 | -3.967 | -0.013 | 0.149 | -1.931 | 0.013 |
| F13 | -1.061 | 0.771 | -4.406 | -1.095 | 0.856 | -4.398 | 0.854 | 14.509 | -16.642 | 0.536 |
| H14 | 0.644 | 1.733 | 1.992 | 0.676 | 1.819 | 1.987 | -0.064 | 1.809 | -2.791 | 0.084 |
| H15 | -0.027 | 1.341 | 3.434 | -0.173 | 1.260 | 3.468 | -3.621 | 0.051 | 2.084 | 0.298 |
| H16 | 1.597 | 1.573 | 3.547 | 1.597 | 1.499 | 3.492 | -1.480 | -1.846 | -2.392 | 0.134 |
| H17 | -1.190 | -0.674 | 1.897 | -1.263 | -0.597 | 1.870 | -0.245 | 0.041 | -0.654 | 0.019 |
| H18 | -0.411 | -2.030 | 1.293 | -0.292 | -1.961 | 1.265 | 0.341 | -3.503 | -0.414 | -0.095 |
| H19 | 0.297 | 0.855 | -2.159 | 0.323 | 0.897 | -2.232 | -0.277 | -0.828 | -1.099 | 0.019 |
| H20 | 0.874 | -0.357 | -3.441 | 0.919 | -0.369 | -3.339 | -0.348 | -0.243 | 1.845 | 0.088 |

Sum of the work: 6.455 eV. Energy above the relaxed shape: 5.799 eV